# Bond dissociation enthalpy by substituent (computed, isolated molecules, 298.15 K, ±2 kJ/mol)

substituent: molecule, product, bond dissociation enthalpy (kJ/mol)
- vinyl: C=CCCCCC, C=C[CH]CCCC + [H], 357.6
- formyl: CCCCCC=O, CCCC[CH]C=O + [H], 378.6
- cyano: CCCCCC#N, CCCC[CH]C#N + [H], 388.3
- acetoxy: CCCCCOC(C)=O, CCCC[CH]OC(C)=O + [H], 409.4
- bromo: CCCCCBr, CCCC[CH]Br + [H], 412.9